# Computed conformers of COC(=O)C/C(CO)=N/O (isolated molecules, atoms numbered as in the SMILES, hydrogens last, ±0.004 eV)

conformer	shape	ΔE (eV)
1	C1-O2-C3-O4 1°; O2-C3-C5-C6 -144°; C3-C5-C6-C7 -70°; C5-C6-C7-O8 -3°; C6-C7-O8-H18 67°; hydrogen bond O8-H···O4 1.98 Å	0.000
2	C1-O2-C3-O4 1°; O2-C3-C5-C6 177°; C3-C5-C6-C7 63°; C5-C6-C7-O8 115°; C6-C7-O8-H18 62°; hydrogen bond O8-H···O10 2.11 Å	0.095
3	C1-O2-C3-O4 1°; O2-C3-C5-C6 43°; C3-C5-C6-C7 -79°; C5-C6-C7-O8 -6°; C6-C7-O8-H18 68°	0.100
4	C1-O2-C3-O4 0°; O2-C3-C5-C6 172°; C3-C5-C6-C7 60°; C5-C6-C7-O8 -100°; C6-C7-O8-H18 57°; hydrogen bond O8-H···O4 1.98 Å	0.119

19
COC(=O)C/C(CO)=N/O conformer 1, 0.000 eV
C -2.9341 1.3229 -1.0556
O -2.2935 0.3327 -0.2376
C -0.9893 0.1839 -0.4626
O -0.3783 0.8384 -1.2771
C -0.3960 -0.9048 0.3966
C 1.0012 -0.5840 0.8360
C 2.1467 -0.5754 -0.1451
O 1.7679 -0.9649 -1.4435
N 1.1421 -0.3366 2.0815
O 2.4898 -0.0614 2.3741
H -3.9719 1.3237 -0.7460
H -2.8435 1.0578 -2.1051
H -2.4794 2.2952 -0.8900
H -1.0255 -1.0661 1.2661
H -0.3879 -1.8122 -0.2105
H 2.9010 -1.2803 0.2018
H 2.6087 0.4150 -0.1313
H 1.1771 -0.2774 -1.7720
H 2.4650 0.0935 3.3203

19
COC(=O)C/C(CO)=N/O conformer 2, 0.095 eV
C -1.3225 -3.3060 -0.4113
O -0.1435 -2.5035 -0.2674
C -0.3738 -1.1868 -0.2067
O -1.4715 -0.6929 -0.2522
C 0.9167 -0.4182 -0.0719
C 0.6785 1.0571 -0.0725
C -0.1383 1.7094 1.0149
O 0.6416 2.5978 1.7938
N 1.2355 1.7071 -1.0207
O 0.9599 3.0870 -0.9084
H -1.9867 -3.1554 0.4352
H -0.9727 -4.3307 -0.4484
H -1.8447 -3.0431 -1.3270
H 1.5829 -0.6968 -0.8861
H 1.3955 -0.7232 0.8612
H -0.9907 2.2137 0.5558
H -0.5227 0.9529 1.6926
H 0.9485 3.2835 1.1946
H 1.4082 3.4481 -1.6755

19
COC(=O)C/C(CO)=N/O conformer 3, 0.100 eV
C -1.6749 -0.5785 2.2150
O -1.0457 -0.1883 0.9852
C -1.0350 -1.1495 0.0335
O -1.5275 -2.2314 0.1948
C -0.3579 -0.6828 -1.2330
C 0.9117 0.0811 -0.9949
C 0.8919 1.5341 -0.5879
O -0.4004 2.0974 -0.5917
N 1.9931 -0.5767 -1.1689
O 3.1089 0.2404 -0.9137
H -2.7125 -0.8454 2.0372
H -1.6041 0.2854 2.8653
H -1.1540 -1.4289 2.6448
H -1.0662 -0.0473 -1.7666
H -0.1486 -1.5656 -1.8282
H 1.4928 2.0984 -1.2986
H 1.3780 1.6328 0.3858
H -0.8897 1.6771 0.1205
H 3.8400 -0.3522 -1.0985

19
COC(=O)C/C(CO)=N/O conformer 4, 0.119 eV
C -0.8795 -1.7464 2.8133
O -0.9371 -1.7164 1.3797
C -0.3311 -0.6688 0.8189
O 0.2238 0.1944 1.4574
C -0.4265 -0.7324 -0.6845
C 0.0666 0.5081 -1.3659
C 1.4944 0.9666 -1.1920
O 1.6177 1.9996 -0.2383
N -0.8057 1.1035 -2.0875
O -0.2784 2.2312 -2.7175
H -1.4142 -2.6421 3.1047
H 0.1539 -1.7874 3.1461
H -1.3544 -0.8607 3.2252
H -1.4608 -0.9249 -0.9623
H 0.1583 -1.5998 -1.0023
H 1.8571 1.3654 -2.1353
H 2.1086 0.1021 -0.9191
H 1.2380 1.6550 0.5780
H -1.0306 2.5531 -3.2185